## Conformers, computed (gas phase, atoms numbered as in the SMILES, hydrogens last, ±0.1 kcal/mol)

### C1C[C@@H]2CS[C@H]2CCN1

conformer	shape	relative energy (kcal/mol)
1	differs in other angles	0.00
2	differs in other angles	1.46

### COC(=O)CCCN[C@@H]1C[C@H]1Br

conformer	shape	relative energy (kcal/mol)
1	C1-O2-C3-O4 2°; O2-C3-C5-C6 147°; C3-C5-C6-C7 -76°; C5-C6-C7-N8 54°; C6-C7-N8-C9 -180°	0.00
2	C1-O2-C3-O4 1°; O2-C3-C5-C6 -164°; C3-C5-C6-C7 71°; C5-C6-C7-N8 -176°; C6-C7-N8-C9 179°	1.36
3	C1-O2-C3-O4 0°; O2-C3-C5-C6 -178°; C3-C5-C6-C7 -177°; C5-C6-C7-N8 65°; C6-C7-N8-C9 -176°	1.42
4	C1-O2-C3-O4 3°; O2-C3-C5-C6 78°; C3-C5-C6-C7 73°; C5-C6-C7-N8 -68°; C6-C7-N8-C9 -169°; hydrogen bond N8-H···O4 2.19 Å	1.68

### O=C[C@@H](/C=C\O)C(=O)O

conformer	shape	relative energy (kcal/mol)
1	O1-C2-C3-C4 -116°; C2-C3-C4-C5 -164°; C4-C5-O6-H14 -23°; C2-C3-C7-O8 167°; C3-C7-O9-H15 6°; hydrogen bond O6-H···O8 1.79 Å; hydrogen bond O9-H···O1 1.74 Å	0.00
2	O1-C2-C3-C4 117°; C2-C3-C4-C5 69°; C4-C5-O6-H14 13°; C2-C3-C7-O8 -58°; C3-C7-O9-H15 -180°; hydrogen bond O6-H···O8 1.78 Å	0.87
3	O1-C2-C3-C4 83°; C2-C3-C4-C5 -66°; C4-C5-O6-H14 18°; C2-C3-C7-O8 -123°; C3-C7-O9-H15 -180°; hydrogen bond O6-H···O1 1.91 Å	0.95
4	O1-C2-C3-C4 4°; C2-C3-C4-C5 -170°; C4-C5-O6-H14 -20°; C2-C3-C7-O8 160°; C3-C7-O9-H15 -177°; hydrogen bond O6-H···O8 1.89 Å	1.45
5	O1-C2-C3-C4 3°; C2-C3-C4-C5 6°; C4-C5-O6-H14 -4°; C2-C3-C7-O8 -19°; C3-C7-O9-H15 177°; hydrogen bond O6-H···O1 1.72 Å	2.71